## Acidities of O=C(NCBr)c1cccc(S)c1, calculated (isolated molecules, 298.15 K, machine-learned potential, ±0.5 kcal/mol)

ion formed: atom, deprotonation enthalpy (kcal/mol)
O=C(NCBr)c1cccc([S-])c1: S, 331.8